Bond strengths, calculated (gas phase, 298.15 K, some bonds left out, machine-learned potential, ±0.6 kcal/mol)

CN(C)C(N)C(=O)OCC(F)(F)F:

| bond | radicals formed | bond dissociation enthalpy (kcal/mol) |
| --- | --- | --- |
| C-N | C[N]C + N[CH]C(=O)OCC(F)(F)F | 61.2 |
| C-N | CN(C)[CH]C(=O)OCC(F)(F)F + amino radical, [NH2] | 69.3 |
| C-H | CN(C)[C](N)C(=O)OCC(F)(F)F + hydrogen atom, [H] | 78.2 |
| C-N | methyl radical, [CH3] + C[N]C(N)C(=O)OCC(F)(F)F | 80.5 |
| C-C | CN(C)[CH]N + O=[C]OCC(F)(F)F | 86.5 |
| C-H | [CH2]N(C)C(N)C(=O)OCC(F)(F)F + hydrogen atom, [H] | 93.3 |
| C-C | [CH2]OC(=O)C(N)N(C)C + F[C](F)F | 96.6 |
| C-O | CN(C)C(N)[C]=O + [O]CC(F)(F)F | 99.4 |
| C-H | CN(C)C(N)C(=O)O[CH]C(F)(F)F + hydrogen atom, [H] | 100.2 |
| N-H | CN(C)C([NH])C(=O)OCC(F)(F)F + hydrogen atom, [H] | 104.5 |
| C-F | CN(C)C(N)C(=O)OC[C](F)F + fluorine atom, [F] | 127.6 |

C=CCC(O)CP(C)(C)=O:

| bond | radicals formed | bond dissociation enthalpy (kcal/mol) |
| --- | --- | --- |
| C-C | allyl radical, [CH2]C=C + CP(C)(=O)C[CH]O | 70.5 |
| C-P | C=CCC(O)C[P](C)=O + methyl radical, [CH3] | 87.6 |
| C-P | [CH2]C(O)CC=C + C[P](C)=O | 89.2 |
| C-H | C=C[CH]C(O)CP(C)(C)=O + hydrogen atom, [H] | 89.6 |
| C-C | C=CC[CH]O + [CH2]P(C)(C)=O | 90.0 |
| C-H | C=CC[C](O)CP(C)(C)=O + hydrogen atom, [H] | 91.7 |
| C-O | C=CC[CH]CP(C)(C)=O + hydroxyl radical, [OH] | 97.8 |
| C-H | C=CCC(O)[CH]P(C)(C)=O + hydrogen atom, [H] | 99.9 |
| C-C | vinyl radical, [CH]=C + [CH2]C(O)CP(C)(C)=O | 102.1 |
| C-H | [CH2]P(C)(=O)CC(O)CC=C + hydrogen atom, [H] | 103.2 |
| C-H | C=[C]CC(O)CP(C)(C)=O + hydrogen atom, [H] | 107.6 |
| O-H | C=CCC([O])CP(C)(C)=O + hydrogen atom, [H] | 110.1 |
| C-H | [CH]=CCC(O)CP(C)(C)=O + hydrogen atom, [H] | 111.0 |

CC(=O)NC(Nc1ccc([N+](=O)[O-])cc1)C(=O)O:

| bond | radicals formed | bond dissociation enthalpy (kcal/mol) |
| --- | --- | --- |
| C-N | CC(=O)N[CH]C(=O)O + [NH]c1ccc([N+](=O)[O-])cc1 | 63.6 |
| C-N | CC([NH])=O + O=C(O)[CH]Nc1ccc([N+](=O)[O-])cc1 | 79.6 |
| C-H | CC(=O)N[C](Nc1ccc([N+](=O)[O-])cc1)C(=O)O + hydrogen atom, [H] | 86.0 |
| C-C | CC(=O)N[CH]Nc1ccc([N+](=O)[O-])cc1 + O=[C]O | 86.8 |
| C-C | methyl radical, [CH3] + O=[C]NC(Nc1ccc([N+](=O)[O-])cc1)C(=O)O | 93.5 |
| N-H | CC(=O)NC([N]c1ccc([N+](=O)[O-])cc1)C(=O)O + hydrogen atom, [H] | 96.4 |
| C-H | [CH2]C(=O)NC(Nc1ccc([N+](=O)[O-])cc1)C(=O)O + hydrogen atom, [H] | 98.6 |
| C-N | acetyl radical, C[C]=O + [NH]C(Nc1ccc([N+](=O)[O-])cc1)C(=O)O | 100.4 |
| C-N | CC(=O)NC([NH])C(=O)O + O=[N+]([O-])c1cc[c]cc1 | 106.3 |
| N-H | CC(=O)[N]C(Nc1ccc([N+](=O)[O-])cc1)C(=O)O + hydrogen atom, [H] | 111.6 |
| O-H | CC(=O)NC(Nc1ccc([N+](=O)[O-])cc1)C([O])=O + hydrogen atom, [H] | 114.3 |
| C-H | CC(=O)NC(Nc1[c]cc([N+](=O)[O-])cc1)C(=O)O + hydrogen atom, [H] | 114.5 |
| C-O | CC(=O)NC([C]=O)Nc1ccc([N+](=O)[O-])cc1 + hydroxyl radical, [OH] | 114.7 |
| C-H | CC(=O)NC(Nc1c[c]c([N+](=O)[O-])cc1)C(=O)O + hydrogen atom, [H] | 115.5 |

CSCC=CC(=O)CS(C)(=O)=O:

| bond | radicals formed | bond dissociation enthalpy (kcal/mol) |
| --- | --- | --- |
| C-S | C[S] + [CH2]C=CC(=O)CS(C)(=O)=O | 56.9 |
| C-S | [CH2]C(=O)C=CCSC + C[S](=O)=O | 66.3 |
| C-S | CSCC=CC(=O)C[S](=O)=O + methyl radical, [CH3] | 74.3 |
| C-S | methyl radical, [CH3] + CS(=O)(=O)CC(=O)C=CC[S] | 75.8 |
| C-H | CS[CH]C=CC(=O)CS(C)(=O)=O + hydrogen atom, [H] | 79.0 |
| C-C | CSCC=C[C]=O + [CH2]S(C)(=O)=O | 86.2 |
| C-H | [CH2]SCC=CC(=O)CS(C)(=O)=O + hydrogen atom, [H] | 95.1 |
| C-C | [CH2]SC + [CH]=CC(=O)CS(C)(=O)=O | 96.0 |
| C-H | CSCC=CC(=O)[CH]S(C)(=O)=O + hydrogen atom, [H] | 100.0 |
| C-C | [CH]=CCSC + CS(=O)(=O)C[C]=O | 100.9 |
| C-H | [CH2]S(=O)(=O)CC(=O)C=CCSC + hydrogen atom, [H] | 104.6 |
| C-H | CSCC=[C]C(=O)CS(C)(=O)=O + hydrogen atom, [H] | 108.2 |
| C-H | CSC[C]=CC(=O)CS(C)(=O)=O + hydrogen atom, [H] | 108.6 |

CP(C)C1Cc2ccccc21:

| bond | radicals formed | bond dissociation enthalpy (kcal/mol) |
| --- | --- | --- |
| C-P | C[P]C + [CH]1Cc2ccccc21 | 67.0 |
| C-P | methyl radical, [CH3] + C[P]C1Cc2ccccc21 | 74.6 |
| C-H | CP(C)[C]1Cc2ccccc21 + hydrogen atom, [H] | 88.9 |
| C-H | CP(C)C1[CH]c2ccccc21 + hydrogen atom, [H] | 92.5 |
| C-H | [CH2]P(C)C1Cc2ccccc21 + hydrogen atom, [H] | 98.1 |
| C-H | CP(C)C1Cc2ccc[c]c21 + hydrogen atom, [H] | 111.9 |
| C-H | CP(C)C1Cc2cc[c]cc21 + hydrogen atom, [H] | 112.2 |
| C-H | CP(C)C1Cc2c[c]ccc21 + hydrogen atom, [H] | 112.3 |
| C-H | CP(C)C1Cc2[c]cccc21 + hydrogen atom, [H] | 112.4 |

O=C(O)c1ccc2nc(C(F)(F)F)[nH]c2c1:

| bond | radicals formed | bond dissociation enthalpy (kcal/mol) |
| --- | --- | --- |
| N-H | O=C(O)c1ccc2c(c1)[N]C(C(F)(F)F)=N2 + hydrogen atom, [H] | 102.6 |
| C-C | O=[C]O + FC(F)(F)c1nc2cc[c]cc2[nH]1 | 107.5 |
| C-O | O=[C]c1ccc2nc(C(F)(F)F)[nH]c2c1 + hydroxyl radical, [OH] | 109.7 |
| O-H | [O]C(=O)c1ccc2nc(C(F)(F)F)[nH]c2c1 + hydrogen atom, [H] | 109.8 |
| C-C | O=C(O)c1ccc2n[c][nH]c2c1 + F[C](F)F | 109.9 |
| C-H | O=C(O)c1[c]cc2nc(C(F)(F)F)[nH]c2c1 + hydrogen atom, [H] | 114.4 |
| C-H | O=C(O)c1[c]c2[nH]c(C(F)(F)F)nc2cc1 + hydrogen atom, [H] | 115.1 |
| C-H | O=C(O)c1c[c]c2nc(C(F)(F)F)[nH]c2c1 + hydrogen atom, [H] | 115.3 |
| C-F | O=C(O)c1ccc2nc([C](F)F)[nH]c2c1 + fluorine atom, [F] | 118.5 |